Heats of reaction, computed (gas phase, 298.15 K, ±0.8 kcal/mol):

reaction: type; reaction enthalpy (kcal/mol); ΔG (kcal/mol)
CC(=O)OC1CCCC1C(C)(C)C + chlorine, ClCl ⇌ CC(=O)OC1CCC(Cl)C1C(C)(C)C + hydrogen chloride, Cl: chlorination of a saturated carbon; -30.8; -29.9